Computed vibrations (isolated molecules, harmonic):

C[Si](C)(C)[C@H]1C[C@@H]1/C=C/Cl, C8H15ClSi

Vibrational wavenumbers, cm⁻¹: 24, 44, 90, 126, 145, 152, 155, 166, 172, 186, 204, 215, 274, 322, 333, 409, 512, 610, 675, 682, 700, 703, 759, 766, 798, 815, 844, 861, 861, 872, 899, 951, 958, 990, 1064, 1086, 1125, 1142, 1226, 1250, 1278, 1288, 1289, 1296, 1317, 1418, 1459, 1460, 1460, 1470, 1471, 1478, 1498, 1676, 3026, 3026, 3027, 3107, 3108, 3109, 3110, 3111, 3112, 3128, 3133, 3137, 3165, 3220, 3224
Zero-point energy: 5.627 eV
Entropy at 298.15 K (vibrations below 60 cm^-1 counted as 60): 492.4 J/(mol K)
Rotational constants (GHz): 1.885, 0.382, 0.361

C#C[C@H](/C=C\CCO)OC=C, C9H12O2

Vibrational wavenumbers, cm⁻¹: 47, 76, 87, 111, 128, 156, 165, 238, 248, 273, 320, 365, 426, 471, 510, 560, 631, 644, 681, 707, 720, 727, 847, 861, 895, 911, 980, 985, 987, 1015, 1022, 1070, 1120, 1132, 1209, 1218, 1269, 1287, 1348, 1352, 1363, 1370, 1373, 1432, 1448, 1461, 1492, 1534, 1683, 1708, 2171, 3018, 3042, 3044, 3055, 3107, 3150, 3182, 3192, 3212, 3276, 3459, 3776
Zero-point energy: 5.167 eV
Entropy at 298.15 K (vibrations below 60 cm^-1 counted as 60): 455.0 J/(mol K)
Rotational constants (GHz): 1.509, 0.817, 0.649

CCOc1[nH]ccc1C, C7H11NO

Vibrational wavenumbers, cm⁻¹: 53, 58, 114, 130, 235, 236, 257, 333, 384, 438, 459, 637, 646, 673, 710, 768, 819, 850, 909, 918, 986, 1065, 1072, 1084, 1105, 1145, 1185, 1209, 1268, 1301, 1310, 1396, 1417, 1427, 1436, 1492, 1497, 1505, 1509, 1512, 1521, 1535, 1660, 3024, 3033, 3051, 3068, 3094, 3116, 3132, 3138, 3242, 3277, 3693
Zero-point energy: 4.658 eV
Entropy at 298.15 K (vibrations below 60 cm^-1 counted as 60): 404.9 J/(mol K)
Rotational constants (GHz): 3.033, 1.128, 0.871

NCc1ocnc1C(=O)CS(=O)(=O)[C@H]1N[C@H]2[C@H](Cl)CC[C@@H]2N1, C12H17ClN4O4S

Vibrational wavenumbers, cm⁻¹: 24, 32, 53, 54, 68, 74, 96, 114, 142, 154, 164, 168, 185, 214, 223, 255, 266, 309, 325, 359, 361, 387, 400, 420, 441, 496, 499, 514, 527, 570, 609, 626, 658, 666, 689, 702, 718, 746, 759, 831, 850, 857, 860, 888, 918, 922, 925, 943, 948, 983, 987, 996, 1022, 1038, 1065, 1075, 1086, 1118, 1128, 1152, 1161, 1176, 1179, 1186, 1205, 1209, 1226, 1238, 1241, 1263, 1266, 1286, 1292, 1310, 1316, 1321, 1346, 1357, 1368, 1378, 1381, 1420, 1429, 1436, 1443, 1446, 1460, 1493, 1506, 1518, 1562, 1647, 1674, 1729, 2988, 3005, 3038, 3057, 3070, 3082, 3084, 3102, 3111, 3123, 3141, 3161, 3288, 3467, 3524, 3558, 3568
Zero-point energy: 8.400 eV
Entropy at 298.15 K (vibrations below 60 cm^-1 counted as 60): 621.5 J/(mol K)
Rotational constants (GHz): 0.334, 0.209, 0.150

NCc1ocnc1C(=O)CS(=O)(=O)[C@H]1N[C@H]2[C@@H](CC[C@H]2Cl)N1, C12H17ClN4O4S

Vibrational wavenumbers, cm⁻¹: 23, 30, 35, 49, 68, 82, 86, 113, 134, 145, 156, 179, 189, 215, 235, 253, 290, 306, 318, 358, 376, 382, 395, 423, 434, 495, 506, 519, 577, 594, 603, 634, 655, 660, 682, 718, 722, 727, 753, 827, 835, 841, 849, 878, 888, 901, 914, 920, 946, 951, 980, 989, 1014, 1018, 1067, 1068, 1111, 1117, 1133, 1138, 1155, 1168, 1176, 1187, 1194, 1210, 1218, 1251, 1255, 1265, 1272, 1284, 1303, 1312, 1318, 1335, 1336, 1366, 1367, 1386, 1390, 1397, 1410, 1426, 1436, 1440, 1466, 1478, 1486, 1514, 1554, 1637, 1663, 1741, 2974, 3045, 3071, 3075, 3077, 3081, 3082, 3122, 3128, 3135, 3142, 3158, 3283, 3481, 3488, 3569, 3585
Zero-point energy: 8.393 eV
Entropy at 298.15 K (vibrations below 60 cm^-1 counted as 60): 620.7 J/(mol K)
Rotational constants (GHz): 0.297, 0.244, 0.168

NCc1ocnc1C(=O)CS(=O)(=O)[C@H]1N[C@H]2[C@@H](Cl)CC[C@H]2N1, C12H17ClN4O4S

Vibrational wavenumbers, cm⁻¹: 14, 22, 38, 43, 72, 75, 90, 128, 145, 163, 168, 182, 201, 206, 224, 269, 279, 300, 336, 352, 364, 382, 427, 439, 460, 491, 508, 527, 568, 593, 606, 620, 655, 662, 683, 706, 746, 788, 793, 828, 842, 851, 858, 876, 900, 913, 916, 930, 946, 947, 975, 1001, 1016, 1025, 1031, 1105, 1111, 1118, 1121, 1125, 1154, 1157, 1165, 1176, 1188, 1202, 1208, 1250, 1253, 1264, 1266, 1289, 1310, 1325, 1331, 1338, 1346, 1352, 1370, 1374, 1382, 1392, 1398, 1412, 1430, 1452, 1478, 1487, 1503, 1534, 1563, 1628, 1664, 1720, 2989, 3022, 3039, 3056, 3069, 3070, 3075, 3121, 3122, 3126, 3130, 3153, 3288, 3447, 3502, 3574, 3588
Zero-point energy: 8.400 eV
Entropy at 298.15 K (vibrations below 60 cm^-1 counted as 60): 616.8 J/(mol K)
Rotational constants (GHz): 0.421, 0.162, 0.145